Calculated geometry of CO[C@@H]1CC[C@@H]2NC[C@H](F)[C@H]2[C@H](Oc2cccc3ocnc23)CC1, C18H23FN2O3 (isolated molecules, Å, at the energy minimum)

Rotational constants (GHz): 0.337, 0.166, 0.133

47
CO[C@@H]1CC[C@@H]2NC[C@H](F)[C@H]2[C@H](Oc2cccc3ocnc23)CC1
N 0.434 2.266 -2.392
N 3.266 -1.483 -0.365
H -2.530 -2.697 3.639
H 0.459 -3.799 -0.554
H -3.134 4.930 0.324
H -0.966 -1.763 -1.013
O 0.051 1.749 0.622
H 2.431 -3.346 0.943
C -1.395 -1.708 -0.010
C 0.180 2.878 -3.494
H 1.397 -2.363 1.966
H 4.485 0.160 -0.938
H 1.526 -0.123 1.663
C 0.365 -3.564 0.509
H -1.828 3.239 1.555
C -1.233 3.785 -2.156
C 0.154 0.395 0.121
C -1.657 3.390 0.498
O -1.174 -2.858 2.154
H 0.407 -4.512 1.048
O -0.808 3.810 -3.459
C 3.438 -0.121 -0.865
H 1.300 -1.657 -0.924
H -2.475 -1.723 -0.158
H 0.662 2.736 -4.445
C -0.476 2.830 -1.489
C -1.042 -0.375 0.670
H 3.821 -1.579 0.480
H -2.766 5.310 -2.118
H -1.734 -3.769 0.411
H 2.361 1.723 -0.310
C -2.514 -2.677 2.552
F 3.496 1.032 1.196
H -2.919 -1.721 2.210
C 2.669 0.764 0.098
H 2.981 -0.051 -1.855
C -2.393 4.350 -0.208
H -3.148 -3.482 2.169
C -1.026 -2.999 0.750
C 1.846 -1.525 0.017
H -1.898 0.293 0.561
C 1.547 -2.705 0.941
C -2.204 4.574 -1.566
C -0.687 2.610 -0.120
H 0.120 0.420 -0.970
H -0.895 -0.525 1.741
C 1.505 -0.116 0.571